**Computed electron affinities of radicals (gas phase, 298.15 K, from a machine-learned potential, ±0.5 kcal/mol)**

{"radical": "[S]C1CCN(Br)CC1", "anion": "[S-]C1CCN(Br)CC1", "electron_affinity_kcal_per_mol": 55.7}
{"radical": "[S]C1CCN(C2CC2)CC1", "anion": "[S-]C1CCN(C2CC2)CC1", "electron_affinity_kcal_per_mol": 49.9}
{"radical": "[S]C1CCN(Cc2ccccc2)CC1", "anion": "[S-]C1CCN(Cc2ccccc2)CC1", "electron_affinity_kcal_per_mol": 51.0}
{"radical": "[S]C1CCN(Cl)CC1", "anion": "[S-]C1CCN(Cl)CC1", "electron_affinity_kcal_per_mol": 55.1}
{"radical": "[S]C1CCNCC1", "anion": "[S-]C1CCNCC1", "electron_affinity_kcal_per_mol": 49.6}
{"radical": "SC1CC[N]CC1", "anion": "SC1CC[N-]CC1", "electron_affinity_kcal_per_mol": 24.7}
{"radical": "[S]N1CCC(C2CC2)CC1", "anion": "[S-]N1CCC(C2CC2)CC1", "electron_affinity_kcal_per_mol": 30.8}
{"radical": "[S]N1CCC(Cc2ccccc2)CC1", "anion": "[S-]N1CCC(Cc2ccccc2)CC1", "electron_affinity_kcal_per_mol": 31.5}